Conformers of N/C(O)=C\C(=O)Cc1cccs1, computed (gas phase, atoms numbered as in the SMILES, hydrogens last, machine-learned potential, ±0.1 kcal/mol):

conformer  shape                                                                                                                       energy above the lowest (kcal/mol)
1          H13-N1-C2-O3 179°; N1-C2-O3-H15 -180°; C2-C4-C5-O6 0°; C4-C5-C7-C8 17°; C5-C7-C8-C9 -100°; hydrogen bond N1-H···O6 1.85 Å   0.00
2          H13-N1-C2-O3 -179°; N1-C2-O3-H15 180°; C2-C4-C5-O6 1°; C4-C5-C7-C8 60°; C5-C7-C8-C9 71°; hydrogen bond N1-H···O6 1.87 Å     0.64
3          H13-N1-C2-O3 -3°; N1-C2-O3-H15 -180°; C2-C4-C5-O6 0°; C4-C5-C7-C8 -75°; C5-C7-C8-C9 -71°; hydrogen bond N1-H···O6 1.86 Å    0.70
4          H13-N1-C2-O3 179°; N1-C2-O3-H15 -179°; C2-C4-C5-O6 -1°; C4-C5-C7-C8 -90°; C5-C7-C8-C9 -86°; hydrogen bond N1-H···O6 1.86 Å  0.87